Torsional energies of CB(C)CC=O, computed (isolated molecules, the rest relaxed at each angle, atoms numbered as in the SMILES, hydrogens last, from a machine-learned potential, ±0.1 kcal/mol):

C1-B2-C4-C5 angle (degrees): energy (kcal/mol)
0: 0.0
30: 0.2
60: 0.6
90: 0.8
120: 0.4
150: 0.1
180: 0.1
210: 0.1
240: 0.4
270: 0.8
300: 0.6
330: 0.2